Reaction energies (calculated, gas phase, 298.15 K, ±0.6 kcal/mol):

reaction: type | reaction enthalpy (kcal/mol) | Gibbs energy of reaction (kcal/mol)
- O=CCC(=O)C=CCCl + O ⇌ O=C(C=CCCl)CC(O)O: hydration of the carbonyl group | -10.1 | 2.3